## Reaction enthalpies from bond strengths, computed (gas phase, 298.15 K, bond dissociation enthalpies in kJ/mol, from a machine-learned potential, ±2 kJ/mol)

CN(C)COc1cccc(-c2ccccc2)c1 + CCl (chloromethane) -> C (methane) + CN(CCl)COc1cccc(-c2ccccc2)c1; broken H-C in CN(C)COc1cccc(-c2ccccc2)c1 391.6, C-Cl in CCl (chloromethane) 349.7; formed H-C in C (methane) 438.0, C-Cl in CN(CCl)COc1cccc(-c2ccccc2)c1 340.2; ΔH 741.3 - 778.2 = -36.9 kJ/mol

COC(=O)CC(CC=O)C(=O)O + CCl (chloromethane) -> CC(=O)O (acetic acid) + COC(=O)CC(Cl)CC=O; broken C-C in COC(=O)CC(CC=O)C(=O)O 384.2, C-Cl in CCl (chloromethane) 349.7; formed C-C in CC(=O)O (acetic acid) 392.3, C-Cl in COC(=O)CC(Cl)CC=O 351.6; ΔH 733.9 - 743.9 = -10.0 kJ/mol

CC(=O)OCNS(=O)(=O)CS + C (methane) -> CCNS(=O)(=O)CS + CC(=O)O (acetic acid); broken C-O in CC(=O)OCNS(=O)(=O)CS 363.2, C-H in C (methane) 438.0; formed C-C in CCNS(=O)(=O)CS 358.1, O-H in CC(=O)O (acetic acid) 457.3; ΔH 801.2 - 815.4 = -14.2 kJ/mol